# Calculated conformers (gas phase, atoms numbered as in the SMILES, hydrogens last, ±0.1 kcal/mol)

## O=C(O)NCc1cc(B(O)OB(O)O)ccc1O

{"conformer": "1", "shape": "O1-C2-O3-H19 -1°; O1-C2-N4-C5 -13°; C2-N4-C5-C6 -87°; N4-C5-C6-C7 114°; C7-C8-B9-O10 2°; hydrogen bond O10-H···O14 1.97 Å", "relative_energy_kcal_per_mol": 0.00}
{"conformer": "2", "shape": "O1-C2-O3-H19 0°; O1-C2-N4-C5 -17°; C2-N4-C5-C6 165°; N4-C5-C6-C7 126°; C7-C8-B9-O10 -179°; hydrogen bond O13-H···O10 1.97 Å", "relative_energy_kcal_per_mol": 1.37}
{"conformer": "3", "shape": "O1-C2-O3-H19 -1°; O1-C2-N4-C5 -8°; C2-N4-C5-C6 -127°; N4-C5-C6-C7 -110°; C7-C8-B9-O10 1°; hydrogen bond O10-H···O14 1.96 Å", "relative_energy_kcal_per_mol": 1.37}
{"conformer": "4", "shape": "O1-C2-O3-H19 -1°; O1-C2-N4-C5 -16°; C2-N4-C5-C6 167°; N4-C5-C6-C7 126°; C7-C8-B9-O10 179°; hydrogen bond O10-H···O14 1.99 Å", "relative_energy_kcal_per_mol": 4.07}

## COc1ccc(CC[C@H](Cl)[C@@H]2CO2)cc1

{"conformer": "1", "shape": "C1-O2-C3-C4 1°; C5-C6-C7-C8 103°; C6-C7-C8-C9 -59°; C7-C8-C9-Cl10 -63°; C8-C9-C11-C12 -92°", "relative_energy_kcal_per_mol": 0.00}
{"conformer": "2", "shape": "C1-O2-C3-C4 -1°; C5-C6-C7-C8 105°; C6-C7-C8-C9 -58°; C7-C8-C9-Cl10 -67°; C8-C9-C11-C12 24°", "relative_energy_kcal_per_mol": 0.39}
{"conformer": "3", "shape": "C1-O2-C3-C4 1°; C5-C6-C7-C8 -77°; C6-C7-C8-C9 -58°; C7-C8-C9-Cl10 -63°; C8-C9-C11-C12 138°", "relative_energy_kcal_per_mol": 0.90}
{"conformer": "4", "shape": "C1-O2-C3-C4 -179°; C5-C6-C7-C8 88°; C6-C7-C8-C9 179°; C7-C8-C9-Cl10 -70°; C8-C9-C11-C12 22°", "relative_energy_kcal_per_mol": 1.24}
{"conformer": "5", "shape": "C1-O2-C3-C4 0°; C5-C6-C7-C8 48°; C6-C7-C8-C9 59°; C7-C8-C9-Cl10 -176°; C8-C9-C11-C12 -99°", "relative_energy_kcal_per_mol": 1.35}

## CNc1nc(Oc2nn[nH]n2)c(OC)cc1OC(F)(F)F

{"conformer": "1", "shape": "C1-N2-C3-N4 17°; N4-C5-O6-C7 -10°; C5-O6-C7-N8 -76°; C5-C12-O13-C14 180°; C15-C16-O17-C18 -83°", "relative_energy_kcal_per_mol": 0.00}
{"conformer": "2", "shape": "C1-N2-C3-N4 -11°; N4-C5-O6-C7 -8°; C5-O6-C7-N8 -81°; C5-C12-O13-C14 -74°; C15-C16-O17-C18 -78°", "relative_energy_kcal_per_mol": 0.23}
{"conformer": "3", "shape": "C1-N2-C3-N4 15°; N4-C5-O6-C7 -115°; C5-O6-C7-N8 12°; C5-C12-O13-C14 -172°; C15-C16-O17-C18 78°", "relative_energy_kcal_per_mol": 0.55}
{"conformer": "4", "shape": "C1-N2-C3-N4 16°; N4-C5-O6-C7 -118°; C5-O6-C7-N8 15°; C5-C12-O13-C14 -172°; C15-C16-O17-C18 -81°", "relative_energy_kcal_per_mol": 0.60}

## NC(=O)O/N=C\C(=O)c1c(N)c(OC(F)(F)F)cc2ccccc12

{"conformer": "1", "shape": "H25-N1-C2-O3 8°; N1-C2-O4-N5 3°; C2-O4-N5-C6 -177°; N5-C6-C7-O8 -117°; C6-C7-C9-C10 -149°; hydrogen bond N11-H···O8 1.89 Å", "relative_energy_kcal_per_mol": 0.00}
{"conformer": "2", "shape": "H25-N1-C2-O3 7°; N1-C2-O4-N5 2°; C2-O4-N5-C6 -176°; N5-C6-C7-O8 -119°; C6-C7-C9-C10 -149°; hydrogen bond N11-H···O8 1.89 Å", "relative_energy_kcal_per_mol": 0.35}
{"conformer": "3", "shape": "H25-N1-C2-O3 7°; N1-C2-O4-N5 2°; C2-O4-N5-C6 -175°; N5-C6-C7-O8 -118°; C6-C7-C9-C10 -149°; hydrogen bond N11-H···O8 1.89 Å", "relative_energy_kcal_per_mol": 0.38}
{"conformer": "4", "shape": "H25-N1-C2-O3 0°; N1-C2-O4-N5 -2°; C2-O4-N5-C6 179°; N5-C6-C7-O8 -71°; C6-C7-C9-C10 147°; hydrogen bond N11-H···O8 1.87 Å", "relative_energy_kcal_per_mol": 1.80}
{"conformer": "5", "shape": "H25-N1-C2-O3 -13°; N1-C2-O4-N5 -180°; C2-O4-N5-C6 -177°; N5-C6-C7-O8 -104°; C6-C7-C9-C10 -126°; hydrogen bond N11-H···O8 2.13 Å", "relative_energy_kcal_per_mol": 3.80}

## CNC[Si@](C)(c1cc(C(C)=O)c[nH]1)[C@H](C)[N+](=O)[O-]

{"conformer": "1", "shape": "C1-N2-C3-Si4 -171°; N2-C3-Si4-C5 169°; C3-Si4-C6-C7 157°; C7-C8-C9-C10 177°; C3-Si4-C14-C15 177°; hydrogen bond N2-H···O18 2.11 Å; hydrogen bond N13-H···N2 2.09 Å", "relative_energy_kcal_per_mol": 0.00}
{"conformer": "2", "shape": "C1-N2-C3-Si4 -172°; N2-C3-Si4-C5 168°; C3-Si4-C6-C7 159°; C7-C8-C9-C10 1°; C3-Si4-C14-C15 179°; hydrogen bond N2-H···O17 2.12 Å; hydrogen bond N13-H···N2 2.08 Å", "relative_energy_kcal_per_mol": 0.28}
{"conformer": "3", "shape": "C1-N2-C3-Si4 -69°; N2-C3-Si4-C5 91°; C3-Si4-C6-C7 -170°; C7-C8-C9-C10 -179°; C3-Si4-C14-C15 54°; hydrogen bond N13-H···N2 2.04 Å", "relative_energy_kcal_per_mol": 2.59}
{"conformer": "4", "shape": "C1-N2-C3-Si4 -179°; N2-C3-Si4-C5 73°; C3-Si4-C6-C7 -168°; C7-C8-C9-C10 179°; C3-Si4-C14-C15 166°; hydrogen bond N13-H···N2 2.09 Å", "relative_energy_kcal_per_mol": 3.44}
{"conformer": "5", "shape": "C1-N2-C3-Si4 180°; N2-C3-Si4-C5 60°; C3-Si4-C6-C7 24°; C7-C8-C9-C10 0°; C3-Si4-C14-C15 -35°; hydrogen bond N13-H···O17 2.08 Å", "relative_energy_kcal_per_mol": 3.45}

## CNC[Si@](C)(c1cc(C(C)=O)c[nH]1)[C@@H](C)[N+](=O)[O-]

{"conformer": "1", "shape": "C1-N2-C3-Si4 74°; N2-C3-Si4-C5 158°; C3-Si4-C6-C7 167°; C7-C8-C9-C10 -1°; C3-Si4-C14-C15 -172°; hydrogen bond N13-H···N2 2.01 Å", "relative_energy_kcal_per_mol": 0.00}
{"conformer": "2", "shape": "C1-N2-C3-Si4 180°; N2-C3-Si4-C5 69°; C3-Si4-C6-C7 -159°; C7-C8-C9-C10 -180°; C3-Si4-C14-C15 -167°; hydrogen bond N13-H···N2 2.09 Å", "relative_energy_kcal_per_mol": 0.39}
{"conformer": "3", "shape": "C1-N2-C3-Si4 -68°; N2-C3-Si4-C5 93°; C3-Si4-C6-C7 -178°; C7-C8-C9-C10 -1°; C3-Si4-C14-C15 -177°; hydrogen bond N13-H···N2 2.04 Å", "relative_energy_kcal_per_mol": 0.68}
{"conformer": "4", "shape": "C1-N2-C3-Si4 176°; N2-C3-Si4-C5 66°; C3-Si4-C6-C7 -151°; C7-C8-C9-C10 1°; C3-Si4-C14-C15 -51°; hydrogen bond N13-H···N2 2.16 Å", "relative_energy_kcal_per_mol": 1.16}
{"conformer": "5", "shape": "C1-N2-C3-Si4 178°; N2-C3-Si4-C5 56°; C3-Si4-C6-C7 2°; C7-C8-C9-C10 179°; C3-Si4-C14-C15 80°; hydrogen bond N13-H···O18 2.22 Å", "relative_energy_kcal_per_mol": 1.48}